Bond lengths and angles (computed, isolated molecules, atoms numbered as in the SMILES, hydrogens last)

N[C@@H](F)c1ncsn1:

bond	length (Å)
N1-C2	1.406
C2-F3	1.410
C2-C4	1.499
C4:N5	1.367
N5:C6	1.306
C6:S7	1.704
S7:N8	1.645
N8:C4	1.312

angle	value (degrees)
N1-C2-F3	112.7
N1-C2-C4	110.4
F3-C2-C4	106.6
C2-C4-N5	119.5
C2-C4-N8	120.7
N5-C4-N8	119.8
C4-N5-C6	107.9
N5-C6-S7	112.4
C6-S7-N8	92.6
S7-N8-C4	107.4

CC/C=C\CC#N:

bond	length (Å)
C1-C2	1.528
C2-C3	1.497
C3=C4	1.334
C4-C5	1.505
C5-C6	1.466
C6#N7	1.156

angle	value (degrees)
C1-C2-C3	111.3
C2-C3-C4	128.0
C3-C4-C5	125.8
C4-C5-C6	111.3
C5-C6-N7	179.0

CNc1ccc(C(F)(F)F)c(S(=O)(=O)Nc2cc[nH]n2)c1:

bond	length (Å)
C1-N2	1.445
N2-C3	1.374
C3:C4	1.394
C4:C5	1.389
C5:C6	1.388
C6-C7	1.506
C7-F8	1.331
C7-F9	1.340
C7-F10	1.345
C6:C11	1.410
C11-S12	1.783
S12=O13	1.425
S12=O14	1.419
S12-N15	1.643
N15-C16	1.406
C16:C17	1.409
C17:C18	1.376
C18:N19	1.350
N19:N20	1.346
C11:C21	1.382
C21:C3	1.404
N20:C16	1.326

angle	value (degrees)
C1-N2-C3	121.0
N2-C3-C4	122.5
N2-C3-C21	119.4
C4-C3-C21	118.1
C3-C4-C5	120.1
C4-C5-C6	122.3
C5-C6-C7	117.5
C5-C6-C11	117.6
C7-C6-C11	124.9
C6-C7-F8	112.9
C6-C7-F9	110.9
C6-C7-F10	112.6
F8-C7-F9	106.6
F8-C7-F10	107.5

NC[C@@H]1CCCOC1:

bond	length (Å)
N1-C2	1.462
C2-C3	1.520
C3-C4	1.525
C4-C5	1.524
C5-C6	1.519
C6-O7	1.415
O7-C8	1.417
C8-C3	1.523

angle	value (degrees)
N1-C2-C3	111.0
C2-C3-C4	111.3
C2-C3-C8	111.5
C4-C3-C8	109.2
C3-C4-C5	110.4
C4-C5-C6	109.9
C5-C6-O7	111.6
C6-O7-C8	111.4
O7-C8-C3	111.9

CC(=O)NC1=CCC[C@@H]1Cl:

bond	length (Å)
C1-C2	1.509
C2=O3	1.214
C2-N4	1.372
N4-C5	1.390
C5=C6	1.339
C6-C7	1.505
C7-C8	1.539
C8-C9	1.525
C9-Cl10	1.803
C9-C5	1.501

angle	value (degrees)
C1-C2-O3	122.8
C1-C2-N4	114.5
O3-C2-N4	122.7
C2-N4-C5	125.6
N4-C5-C6	130.7
N4-C5-C9	118.0
C6-C5-C9	111.1
C5-C6-C7	110.8
C6-C7-C8	103.4
C7-C8-C9	104.2
C8-C9-Cl10	112.8
C8-C9-C5	103.5
Cl10-C9-C5	112.5

CC(=O)N/C(=C/[C@@H](C)c1cncc(P(C)C)c1)C(=O)[C@@H]1CS1:

bond	length (Å)
C1-C2	1.510
C2=O3	1.218
C2-N4	1.366
N4-C5	1.404
C5=C6	1.350
C6-C7	1.507
C7-C8	1.534
C7-C9	1.516
C9:C10	1.393
C10:N11	1.334
N11:C12	1.333
C12:C13	1.398
C13-P14	1.829
P14-C15	1.841
P14-C16	1.834
C13:C17	1.394
C5-C18	1.499
C18=O19	1.219
C18-C20	1.496
C20-C21	1.480
C21-S22	1.810
C17:C9	1.391
S22-C20	1.816

angle	value (degrees)
C1-C2-O3	121.7
C1-C2-N4	114.1
O3-C2-N4	124.2
C2-N4-C5	129.2
N4-C5-C6	122.5
N4-C5-C18	108.6
C6-C5-C18	128.9
C5-C6-C7	130.9
C6-C7-C8	108.5
C6-C7-C9	113.6
C8-C7-C9	109.7
C7-C9-C10	119.5
C7-C9-C17	123.0
C10-C9-C17	117.5